## Geometry, calculated (gas phase, Å, at the energy minimum)

20
C6H11O2P
C -2.285 1.917 1.626
H 1.813 1.572 -1.270
H 2.403 0.456 -2.493
H 1.293 -3.045 -0.759
H 2.219 -2.441 -2.137
C -1.504 0.635 1.535
O 0.082 -1.658 1.203
P 1.901 -0.725 -0.466
H -0.717 -1.433 1.753
O -1.845 -0.345 2.212
H -0.117 1.458 0.060
H -2.894 1.910 2.524
H 0.491 -2.048 -1.990
C 1.650 0.592 -1.716
H -2.938 1.996 0.755
C 0.368 -0.556 0.515
C -0.376 0.582 0.633
H -1.622 2.780 1.622
C 1.417 -2.205 -1.439
H 0.660 0.556 -2.168
SMILES: CC(=O)/C=C(\O)P(C)C

13
C4H6O2S
S 1.385 2.439 0.214
C -0.245 -1.895 -0.871
H -1.286 -1.796 -1.179
C 0.060 1.503 0.810
H -1.171 -0.186 0.893
H 0.323 -2.398 -1.647
O -0.603 2.177 1.771
O 1.334 -0.165 -1.252
H -0.229 -2.489 0.043
H 1.729 1.451 -0.657
C 0.350 -0.534 -0.613
C -0.310 0.258 0.409
H -1.337 1.636 2.079
SMILES: CC(=O)/C=C(/O)S

18
C5H8O4S
H 2.265 1.059 -1.777
H -3.368 -1.214 0.598
C -0.822 -0.169 0.049
O -0.507 -2.313 0.943
C -2.686 -1.887 0.078
H -2.866 -1.768 -0.990
O 0.039 2.466 -0.845
H 0.893 -1.423 1.110
O 1.347 -0.552 0.956
C 2.495 1.579 -0.852
H -1.470 0.534 -0.449
H -2.875 -2.913 0.377
H 2.908 2.565 -1.057
C 0.436 0.203 0.364
C -1.272 -1.512 0.399
S 0.999 1.868 0.032
O 1.321 2.473 1.285
H 3.164 1.004 -0.221
SMILES: CC(=O)/C=C(\O)S(C)(=O)=O

17
C5H8O3S
H 2.225 -2.419 0.533
O 0.439 -0.047 -1.583
S 1.772 -0.133 0.775
C -0.847 0.784 0.191
H 0.763 -2.143 1.517
C 1.294 -1.863 0.611
H 0.867 0.503 2.789
C -0.580 0.529 -1.218
O 2.338 -0.029 2.163
H -1.785 1.222 0.501
C -1.613 0.999 -2.206
H -1.263 0.820 -3.217
C 0.092 0.517 1.118
H 0.692 -1.991 -0.282
H -2.545 0.458 -2.039
O -0.029 0.736 2.410
H -1.821 2.058 -2.062
SMILES: CC(=O)/C=C(/O)[S@](C)=O

15
C4H8O2Si
C 1.008 0.026 -0.084
O 1.367 -2.017 0.995
H 1.078 2.803 -0.570
Si -1.340 -1.308 0.793
C 0.527 -1.069 0.538
C -0.002 0.971 -0.527
H -1.971 -0.412 1.772
O -1.197 0.735 -0.325
H -0.441 2.813 -1.501
H 2.061 0.207 -0.249
H -1.239 -2.631 1.509
H 0.836 -2.709 1.405
H 1.004 1.970 -2.115
C 0.427 2.224 -1.225
H -2.119 -1.604 -0.416
SMILES: CC(=O)/C=C(/O)[SiH3]

15
C4H8O2Si
H -1.313 -1.113 2.633
H 0.173 -0.165 -3.519
Si -0.320 -0.032 2.757
H -0.173 -1.608 -2.533
C 0.312 0.146 -1.415
O 1.204 0.989 -1.557
H 0.813 -0.464 3.592
C -0.184 -0.215 -0.098
H -0.959 -0.962 -0.010
C -0.298 -0.529 -2.611
O 1.260 1.306 0.993
H 1.491 1.430 0.039
C 0.302 0.374 1.029
H -1.368 -0.325 -2.641
H -0.939 1.169 3.342
SMILES: CC(=O)/C=C(\O)[SiH3]